Bond strengths of BCC(C)(C)C (computed, gas phase, 298.15 K, ±1.8 kJ/mol):

bond  radicals formed                        bond dissociation enthalpy (kJ/mol)
B-H   [BH]CC(C)(C)C + hydrogen atom, [H]     433.2
C-B   [BH2] + [CH2]C(C)(C)C                  432.3
C-H   BCC([CH2])(C)C + hydrogen atom, [H]    428.4
C-H   B[CH]C(C)(C)C + hydrogen atom, [H]     376.8
C-C   BC[C](C)C + methyl radical, [CH3]      363.6
C-C   B[CH2] + tert-butyl radical, C[C](C)C  325.1